A distorted molecule: calculated positions (Å), displacements from the relaxed shape (Å), forces (eV/Å, ±0.009) and work on the way back, half of force times distance (eV); atoms in the order of the SMILES, hydrogens last

O=CCOC(=O)CCF:

16
positions, displacements, forces, work
O 0.920 -0.443 2.673 0.045 0.006 0.031 0.651 -6.874 -0.121 0.008
C 0.756 0.668 2.532 -0.041 -0.081 -0.052 0.087 8.481 0.645 0.362
C 0.798 1.572 1.299 -0.005 0.041 0.006 0.589 -2.403 -0.554 0.052
O 0.976 0.743 0.165 0.044 0.060 -0.004 -1.839 -0.750 -0.854 0.061
C -0.172 0.060 -0.136 0.021 0.055 0.007 0.923 -1.747 -1.900 0.045
O -1.253 0.193 0.368 -0.003 0.000 -0.027 0.569 0.444 0.265 0.004
C 0.124 -1.021 -1.261 0.058 -0.010 -0.040 -5.192 -2.472 3.909 0.216
C -1.161 -1.279 -2.133 -0.013 -0.059 -0.045 0.589 2.854 1.497 0.122
F -1.373 -0.066 -2.886 -0.007 0.011 -0.039 0.154 -1.151 0.534 0.017
H 0.704 1.369 3.400 -0.017 -0.001 -0.093 -0.398 -0.214 0.349 0.013
H 1.694 2.146 1.220 0.031 -0.054 -0.062 0.382 0.871 0.910 0.046
H -0.110 2.118 1.259 0.001 -0.006 0.019 -0.698 0.776 -0.080 0.003
H 0.881 -0.788 -1.827 -0.045 -0.074 -0.010 4.120 1.451 -2.928 0.132
H 0.365 -2.031 -0.729 0.048 -0.084 -0.012 -0.363 1.804 -0.679 0.080
H -2.034 -1.346 -1.448 0.002 0.046 0.037 0.530 -0.406 -0.751 0.023
H -1.020 -2.052 -2.852 -0.023 -0.004 -0.074 -0.102 -0.665 -0.243 -0.011

Sum of the work: 1.174 eV. Energy above the relaxed shape: 1.163 eV